Isomers of C7H12N2O2, calculated (isolated molecules, 298.15 K, ±0.9 kJ/mol)

isomer	enthalpy above the lowest of these (kJ/mol)
CN(C)/C(=C\[N+](=O)[O-])C1CC1	2.5
CN(C)/C(=C/[N+](=O)[O-])C1CC1	0.0